**Calculated electron affinities of radicals (gas phase, 298.15 K, from a machine-learned potential, ±0.5 kcal/mol)**

| radical | anion | electron affinity (kcal/mol) |
| --- | --- | --- |
| NC1C[C](C(=O)O)CN1 | NC1C[C-](C(=O)O)CN1 | 37.1 |
| NC1CC(C([O])=O)CN1 | NC1CC(C(=O)[O-])CN1 | 84.1 |
| NC1CC(C(=O)O)C[N]1 | NC1CC(C(=O)O)C[N-]1 | 38.7 |
| [NH]C1CC(F)NCN1 | [NH-]C1CC(F)NCN1 | 29.5 |
| NC1CC(F)NC[N]1 | NC1CC(F)NC[N-]1 | 33.3 |